# Vibrations (calculated, isolated molecules, harmonic)

## CC[C@H]1CC[C@@H](C(C)=O)[C@@H](N(C)C)C1, C12H23NO

Vibrational wavenumbers, cm⁻¹: 48, 55, 76, 90, 112, 145, 159, 196, 201, 236, 253, 265, 280, 294, 315, 328, 355, 397, 419, 452, 474, 486, 525, 545, 625, 678, 768, 797, 807, 857, 908, 913, 944, 957, 972, 998, 1029, 1037, 1058, 1064, 1068, 1094, 1115, 1119, 1132, 1146, 1173, 1179, 1189, 1197, 1240, 1250, 1284, 1291, 1300, 1313, 1333, 1342, 1354, 1365, 1374, 1385, 1399, 1403, 1414, 1418, 1427, 1443, 1470, 1475, 1484, 1486, 1489, 1494, 1498, 1502, 1506, 1508, 1514, 1516, 1524, 1764, 2882, 2938, 2944, 2973, 3017, 3018, 3035, 3039, 3043, 3046, 3057, 3059, 3066, 3085, 3090, 3095, 3099, 3107, 3115, 3119, 3133, 3144, 3160
Zero-point energy: 212.1 kcal/mol
Entropy at 298.15 K (vibrations below 60 cm^-1 counted as 60): 517.9 J/(mol K)
Rotational constants (GHz): 0.975, 0.483, 0.388

## CC(=O)O/C=C\O, C4H6O3

Vibrational wavenumbers, cm⁻¹: 42, 65, 140, 146, 279, 409, 446, 544, 604, 643, 692, 743, 901, 963, 993, 1069, 1071, 1120, 1230, 1272, 1361, 1404, 1418, 1481, 1489, 1740, 1822, 3067, 3142, 3185, 3249, 3282, 3807
Zero-point energy: 62.6 kcal/mol
Entropy at 298.15 K (vibrations below 60 cm^-1 counted as 60): 366.9 J/(mol K)
Rotational constants (GHz): 6.655, 1.485, 1.224

## N#CCc1cccnc1OC(F)(F)F, C8H5F3N2O

Vibrational wavenumbers, cm⁻¹: 30, 59, 78, 98, 150, 167, 208, 264, 343, 353, 409, 434, 452, 462, 547, 555, 615, 629, 659, 733, 760, 810, 813, 854, 939, 954, 966, 983, 1005, 1091, 1124, 1184, 1237, 1243, 1261, 1273, 1282, 1310, 1333, 1353, 1466, 1481, 1496, 1636, 1655, 2304, 3064, 3102, 3193, 3198, 3223
Zero-point energy: 78.4 kcal/mol
Entropy at 298.15 K (vibrations below 60 cm^-1 counted as 60): 455.5 J/(mol K)
Rotational constants (GHz): 1.142, 0.463, 0.350